Enthalpies of isomers (calculated, gas phase, 298.15 K)

**C12H17N3O2S (±3 kJ/mol)**

| isomer | relative enthalpy (kJ/mol) |
| --- | --- |
| O=C(Nc1nncs1)[C@@H]1CCC[C@@H]2COCC[C@H]21 | 69 |
| O=C(Oc1cnsn1)N1CC[C@@H]2CCCC[C@H]2C1 | 0 |
| CS(=O)(=O)C1(/N=N/c2ccccc2)CCNCC1 | 219 |

**C12H22N2 (±1 kJ/mol)**

| isomer | relative enthalpy (kJ/mol) |
| --- | --- |
| C1CN[C@@H]2[C@@H](C1)CN[C@H]1CCCC[C@@H]21 | 33 |
| C1CN[C@@H]2[C@@H](C1)CN[C@@H]1CCCC[C@H]21 | 31 |
| C1CN[C@@H]2[C@@H](C1)CN[C@@H]1CCCC[C@@H]21 | 0 |
| C1CN[C@@H]2[C@@H](C1)CN[C@H]1CCCC[C@H]21 | 39 |

**C13H16F3N3O (±1.3 kJ/mol)**

| isomer | relative enthalpy (kJ/mol) |
| --- | --- |
| CN([C@@H]1CCC[C@@H]1C(=O)Cc1ccnnc1)C(F)(F)F | 3 |
| CN([C@@H]1CCC[C@H]1C(=O)Cc1ccnnc1)C(F)(F)F | 0 |

**C5H13NOSi (±0.8 kJ/mol)**

| isomer | relative enthalpy (kJ/mol) |
| --- | --- |
| C/N=C(/C[SiH3])CCO | 19 |
| C/N=C(\C[SiH3])CCO | 0 |